## Conformers of OCCC1CCOCC1, calculated (isolated molecules, atoms numbered as in the SMILES, hydrogens last, from a machine-learned potential, ±0.1 kcal/mol)

conformer,shape,relative energy (kcal/mol)
1,H10-O1-C2-C3 176°; O1-C2-C3-C4 75°; C2-C3-C4-C5 171°; C3 on C4 equatorial,0.00
2,H10-O1-C2-C3 -180°; O1-C2-C3-C4 180°; C2-C3-C4-C5 -63°; C3 on C4 equatorial,0.56